Proton affinities (computed, gas phase, 298.15 K, from a machine-learned potential, ±2 kJ/mol)

O=C(O)C1CCC(SCc2ncon2)OC1

ion formed                     atom  proton affinity (kJ/mol)
O=C(O)C1CCC(SCc2nco[nH+]2)OC1  N     908.3
O=C(O)C1CCC(SCc2noc[nH+]2)OC1  N     898.2
O=C(O)C1CCC(SCc2ncon2)[OH+]C1  O     872.4
O=C(O)C1CCC([SH+]Cc2ncon2)OC1  S     831.1

COCC(=O)c1cccc(Cl)c1

ion formed                atom  proton affinity (kJ/mol)
COCC(=[OH+])c1cccc(Cl)c1  O     877.6

OCc1cncc(C2CC2)c1

ion formed              atom  proton affinity (kJ/mol)
OCc1c[nH+]cc(C2CC2)c1   N     966.6
[OH2+]Cc1cncc(C2CC2)c1  O     788.3

N#Cc1ccc(CC=C[SiH3])cc1

ion formed                   atom  proton affinity (kJ/mol)
[NH+]#Cc1ccc(CC=C[SiH3])cc1  N     815.9

COC(=O)CN=CCSC

ion formed          atom  proton affinity (kJ/mol)
COC(=O)C[NH+]=CCSC  N     941.2
COC(=[OH+])CN=CCSC  O     874.8
COC(=O)CN=CC[SH+]C  S     863.1

C=CCc1cccc(C(C)=O)c1

ion formed                atom  proton affinity (kJ/mol)
C=CCc1cccc(C(C)=[OH+])c1  O     868.1

COC(=O)c1csc(CO)n1

ion formed              atom  proton affinity (kJ/mol)
COC(=O)c1csc(CO)[nH+]1  N     930.3
COC(=[OH+])c1csc(CO)n1  O     869.2
C[OH+]C(=O)c1csc(CO)n1  O     797.8

Oc1ccc(CCc2nnsn2)cc1O

ion formed                  atom  proton affinity (kJ/mol)
Oc1ccc(CCc2nsn[nH+]2)cc1O   N     883.7
Oc1ccc(CCc2nns[nH+]2)cc1O   N     844.1
Oc1ccc(CCc2n[nH+]sn2)cc1O   N     831.2
Oc1ccc(CCc2nnsn2)cc1[OH2+]  O     780.6
Oc1cc(CCc2nnsn2)ccc1[OH2+]  O     766.3